## Isomers, calculated (isolated molecules, 298.15 K)

### C12H12O2 (±3 kJ/mol)

{"isomer": "COC(=O)[C@@H]1[C@@H]2[C@H](c3ccccc3)[C@H]12", "enthalpy_above_the_lowest_of_these_kj_per_mol": 60.5}
{"isomer": "CC(=O)O[C@@H]1C=C1Cc1ccccc1", "enthalpy_above_the_lowest_of_these_kj_per_mol": 41.9}
{"isomer": "COc1ccc(C2C=COC=C2)cc1", "enthalpy_above_the_lowest_of_these_kj_per_mol": 16.8}
{"isomer": "O[C@H]1C=C[C@@H](Oc2ccccc2)C=C1", "enthalpy_above_the_lowest_of_these_kj_per_mol": 0.0}

### C6H6N2O3 (±2 kJ/mol)

{"isomer": "COc1ccc([N+](=O)[O-])nc1", "enthalpy_above_the_lowest_of_these_kj_per_mol": 401.9}
{"isomer": "COc1ccnc([N+](=O)[O-])c1", "enthalpy_above_the_lowest_of_these_kj_per_mol": 391.5}
{"isomer": "O=[N+]([O-])c1ccc(CO)cn1", "enthalpy_above_the_lowest_of_these_kj_per_mol": 377.5}
{"isomer": "O=[N+]([O-])c1cc(CO)ccn1", "enthalpy_above_the_lowest_of_these_kj_per_mol": 374.5}
{"isomer": "COc1cccc([N+](=O)[O-])n1", "enthalpy_above_the_lowest_of_these_kj_per_mol": 365.3}
{"isomer": "COc1ccc([N+](=O)[O-])cn1", "enthalpy_above_the_lowest_of_these_kj_per_mol": 364.6}
{"isomer": "O=[N+]([O-])c1ccc(CO)nc1", "enthalpy_above_the_lowest_of_these_kj_per_mol": 363.2}
{"isomer": "O=[N+]([O-])c1cccc(CO)n1", "enthalpy_above_the_lowest_of_these_kj_per_mol": 362.1}
{"isomer": "COC(=O)c1nc(C=O)c[nH]1", "enthalpy_above_the_lowest_of_these_kj_per_mol": 78.3}
{"isomer": "CC(=O)Oc1nc(C=O)c[nH]1", "enthalpy_above_the_lowest_of_these_kj_per_mol": 70.8}
{"isomer": "CC(=O)Oc1c[nH]c(C=O)n1", "enthalpy_above_the_lowest_of_these_kj_per_mol": 70.7}
{"isomer": "CC(=O)c1c[nH]c(C(=O)O)n1", "enthalpy_above_the_lowest_of_these_kj_per_mol": 0.0}

### C9H16OS (±2 kJ/mol)

{"isomer": "CSC/C=C/C(=O)CC(C)C", "enthalpy_above_the_lowest_of_these_kj_per_mol": 10.2}
{"isomer": "CC(C)(C)C/C=C/C(=O)CS", "enthalpy_above_the_lowest_of_these_kj_per_mol": 0.0}

### C6H9NO4 (±0.9 kJ/mol)

{"isomer": "CC[C@@H](O)/C=C\\C(=O)[N+](=O)[O-]", "enthalpy_above_the_lowest_of_these_kj_per_mol": 7.1}
{"isomer": "CC[C@@H](O)/C=C/C(=O)[N+](=O)[O-]", "enthalpy_above_the_lowest_of_these_kj_per_mol": 0.0}

### C8H13NO4 (±1 kJ/mol)

{"isomer": "CC(C)(C)[C@@H]1C[C@@H]([N+](=O)[O-])C(=O)O1", "enthalpy_above_the_lowest_of_these_kj_per_mol": 0.2}
{"isomer": "CC(C)(C)[C@@H]1C[C@H]([N+](=O)[O-])C(=O)O1", "enthalpy_above_the_lowest_of_these_kj_per_mol": 0.0}

### C9H9ClF8N2O2 (±1.3 kJ/mol)

{"isomer": "NC(=O)[C@@H]1CN[C@@H](C(F)(F)F)C[C@]1(Cl)C(F)(F)OC(F)(F)F", "enthalpy_above_the_lowest_of_these_kj_per_mol": 16.5}
{"isomer": "NC(=O)[C@@H]1CN[C@@H](C(F)(F)F)C[C@@]1(Cl)C(F)(F)OC(F)(F)F", "enthalpy_above_the_lowest_of_these_kj_per_mol": 9.5}
{"isomer": "NC(=O)[C@@H]1CN[C@H](C(F)(F)F)C[C@@]1(Cl)C(F)(F)OC(F)(F)F", "enthalpy_above_the_lowest_of_these_kj_per_mol": 9.1}
{"isomer": "NC(=O)[C@@H]1CN[C@H](C(F)(F)F)C[C@]1(Cl)C(F)(F)OC(F)(F)F", "enthalpy_above_the_lowest_of_these_kj_per_mol": 0.0}